Computed bond lengths and angles (gas phase, atoms numbered as in the SMILES, hydrogens last)

C=C[C@@H](c1nnns1)[C@H]1C[C@@H](N(C)C)C[C@@H]1OC(F)(F)F

bond,length (Å)
C1=C2,1.330
C2-C3,1.504
C3-C4,1.500
C4:N5,1.311
N5:N6,1.357
N6:N7,1.274
N7:S8,1.685
C3-C9,1.536
C9-C10,1.530
C10-C11,1.527
C11-N12,1.454
N12-C13,1.455
N12-C14,1.454
C11-C15,1.529
C15-C16,1.527
C16-O17,1.451
O17-C18,1.338
C18-F19,1.321
C18-F20,1.340
C18-F21,1.337
S8:C4,1.699
C16-C9,1.541
C1-H22,1.082
C1-H23,1.080
C2-H24,1.086
C3-H25,1.092
C9-H26,1.093
C10-H27,1.087
C10-H28,1.094
C11-H29,1.106
C13-H30,1.087
C13-H31,1.088
C13-H32,1.101
C14-H33,1.087
C14-H34,1.088
C14-H35,1.102
C15-H36,1.086
C15-H37,1.093
C16-H38,1.090

angle,value (degrees)
C1-C2-C3,123.7
C2-C3-C4,111.1
C2-C3-C9,111.1
C4-C3-C9,110.9
C3-C4-N5,122.3
C3-C4-S8,126.4
N5-C4-S8,111.3
C4-N5-N6,111.5
N5-N6-N7,116.1
N6-N7-S8,110.7
N7-S8-C4,90.4
C3-C9-C10,113.2
C3-C9-C16,113.8
C10-C9-C16,105.3

ClC/C=C/C=C/C=C/Br

bond,length (Å)
Cl1-C2,1.799
C2-C3,1.483
C3=C4,1.341
C4-C5,1.446
C5=C6,1.347
C6-C7,1.446
C7=C8,1.337
C8-Br9,1.876
C2-H10,1.086
C2-H11,1.086
C3-H12,1.084
C4-H13,1.085
C5-H14,1.085
C6-H15,1.085
C7-H16,1.083
C8-H17,1.079

angle,value (degrees)
Cl1-C2-C3,110.7
C2-C3-C4,123.0
C3-C4-C5,123.7
C4-C5-C6,123.4
C5-C6-C7,123.2
C6-C7-C8,122.2
C7-C8-Br9,122.6

CO[C@@H]1CCC(=O)[C@H](Br)C1

bond,length (Å)
C1-O2,1.410
O2-C3,1.413
C3-C4,1.519
C4-C5,1.532
C5-C6,1.504
C6=O7,1.210
C6-C8,1.520
C8-Br9,1.959
C8-C10,1.523
C10-C3,1.531
C1-H11,1.094
C1-H12,1.092
C1-H13,1.086
C3-H14,1.098
C4-H15,1.092
C4-H16,1.089
C5-H17,1.087
C5-H18,1.091
C8-H19,1.085
C10-H20,1.089
C10-H21,1.095

angle,value (degrees)
C1-O2-C3,114.0
O2-C3-C4,106.3
O2-C3-C10,114.1
C4-C3-C10,110.6
C3-C4-C5,111.2
C4-C5-C6,109.7
C5-C6-O7,123.9
C5-C6-C8,115.8
O7-C6-C8,120.3
C6-C8-Br9,107.2
C6-C8-C10,112.6
Br9-C8-C10,112.3
C8-C10-C3,114.8